Computed isomers of C10H14OS (gas phase, 298.15 K, machine-learned potential, ±0.02 eV):

isomer	ΔH relative to the lowest isomer listed (eV)
CC(C)C[C@H](C=O)c1cccs1	0.312
OC[C@H](S)CCc1ccccc1	0.000
C=C(C)[C@H](CO)Cc1cccs1	0.787
OC[C@H](Cc1cccs1)C1CC1	1.155